# Heats of reaction, calculated (gas phase, 298.15 K, ±3 kJ/mol)

reaction	type	reaction enthalpy (kJ/mol)	Gibbs energy of reaction (kJ/mol)
COCOC(=O)NCSC + hydrogen peroxide (OO) = COCOC(=O)NCS(C)=O + water (O)	oxidation of the sulfur atom with hydrogen peroxide	-216.2	-209.5
COCOC(=O)NCSC + chlorine (ClCl) = COCOC(=O)NC(Cl)SC + hydrogen chloride (Cl)	chlorination of a saturated carbon	-116.8	-114.4
COCOC(=O)NCSC + chlorine (ClCl) = COC(Cl)OC(=O)NCSC + hydrogen chloride (Cl)	chlorination of a saturated carbon	-132.8	-128.7
COCOC(=O)NCSC + water (O) = COCOC(=O)O + CSCN	hydrolysis of the C(=O)-N bond	34.4	27.6
COCOC(=O)NC[N+](=O)[O-] + chlorine (ClCl) = COC(Cl)OC(=O)NC[N+](=O)[O-] + hydrogen chloride (Cl)	chlorination of a saturated carbon	-123.5	-120.8
COCOC(=O)NC[N+](=O)[O-] + chlorine (ClCl) = COCOC(=O)NC(Cl)[N+](=O)[O-] + hydrogen chloride (Cl)	chlorination of a saturated carbon	-95.9	-94.0
COCOC(=O)NC[N+](=O)[O-] + 3 hydrogen ([H][H]) = COCOC(=O)NCN + 2 water (O)	reduction of the nitro group with hydrogen	-444.1	-431.9
COCOC(=O)NC[N+](=O)[O-] + water (O) = COCOC(=O)O + NC[N+](=O)[O-]	hydrolysis of the C(=O)-N bond	28.6	20.5
COCOC(=O)NCc1ccccc1 + nitric acid (O[N+](=O)[O-]) = COCOC(=O)NCc1cccc([N+](=O)[O-])c1 + water (O)	nitration of the aromatic ring with nitric acid	-122.5	-117.5
COCOC(=O)NCc1ccccc1 + chlorine (ClCl) = COCOC(=O)NCc1ccc(Cl)cc1 + hydrogen chloride (Cl)	chlorination of the aromatic ring	-120.6	-119.3
COCOC(=O)NCc1ccccc1 + water (O) = COCO + O=C(O)NCc1ccccc1	hydrolysis of the C(=O)-O bond	6.2	-2.7
COCOC(=O)NCc1ccccc1 + chlorine (ClCl) = COCOC(=O)NCc1ccccc1Cl + hydrogen chloride (Cl)	chlorination of the aromatic ring	-125.6	-122.9
CS(=O)(=O)CNC(=O)OCBr + water (O) = CS(=O)(=O)CN + O=C(O)OCBr	hydrolysis of the C(=O)-N bond	36.5	27.3
CS(=O)(=O)CNC(=O)OCBr + chlorine (ClCl) = CS(=O)(=O)CNC(=O)OC(Cl)Br + hydrogen chloride (Cl)	chlorination of a saturated carbon	-100.2	-97.9
CS(=O)(=O)CNC(=O)OCBr + ammonia (N) = CS(=O)(=O)CNC(=O)OCN + hydrogen bromide (Br)	exchange of bromine for amino	-15.5	-14.1
CS(=O)(=O)CNC(=O)OCBr + hydrogen chloride (Cl) = CS(=O)(=O)CNC(=O)OCCl + hydrogen bromide (Br)	exchange of bromine for chlorine	9.1	7.1
CS(=O)(=O)CNC(=O)OCC(F)(F)F + water (O) = CS(=O)(=O)CN + O=C(O)OCC(F)(F)F	hydrolysis of the C(=O)-N bond	35.6	25.6
CS(=O)(=O)CNC(=O)OCC(F)(F)F + methane (C) = CCOC(=O)NCS(C)(=O)=O + fluoroform (FC(F)F)	exchange of groups with methane	16.5	7.1
CS(=O)(=O)CNC(=O)OCC(F)(F)F + chlorine (ClCl) = CS(=O)(=O)C(Cl)NC(=O)OCC(F)(F)F + hydrogen chloride (Cl)	chlorination of a saturated carbon	-99.8	-98.4
CS(=O)(=O)CNC(=O)OCC(F)(F)F + methane (C) = CC(F)(F)F + COC(=O)NCS(C)(=O)=O	exchange of groups with methane	-5.0	-15.5
CS(=O)(=O)CNC(=O)OCC1CC1 + hydrogen ([H][H]) = CCCCOC(=O)NCS(C)(=O)=O	opening of the three-membered ring with hydrogen	-150.2	-118.4
CS(=O)(=O)CNC(=O)OCC1CC1 + water (O) = CS(=O)(=O)CNC(=O)O + hydroxymethylcyclopropane (OCC1CC1)	hydrolysis of the C(=O)-O bond	18.4	9.9
CS(=O)(=O)CNC(=O)OCC1CC1 + water (O) = CS(=O)(=O)CN + O=C(O)OCC1CC1	hydrolysis of the C(=O)-N bond	32.5	24.3
CS(=O)(=O)CNC(=O)OCC1CC1 + methane (C) = methylcyclopropane (CC1CC1) + COC(=O)NCS(C)(=O)=O	exchange of groups with methane	25.2	13.5
CS(=O)(=O)CNC(=O)OCCN + methane (C) = CCOC(=O)NCS(C)(=O)=O + methylamine (CN)	exchange of groups with methane	18.2	9.1
CS(=O)(=O)CNC(=O)OCCN + water (O) = CS(=O)(=O)CN + NCCOC(=O)O	hydrolysis of the C(=O)-N bond	30.1	21.6
CS(=O)(=O)CNC(=O)OCCN + chlorine (ClCl) = CS(=O)(=O)CNC(=O)OCC(N)Cl + hydrogen chloride (Cl)	chlorination of a saturated carbon	-145.6	-140.2
CS(=O)(=O)CNC(=O)OCCN + water (O) = CS(=O)(=O)CNC(=O)O + ethanolamine (NCCO)	hydrolysis of the C(=O)-O bond	10.1	3.3
CS(=O)(=O)CNC(=O)OCCO + chlorine (ClCl) = CS(=O)(=O)C(Cl)NC(=O)OCCO + hydrogen chloride (Cl)	chlorination of a saturated carbon	-101.0	-97.9
CS(=O)(=O)CNC(=O)OCCO + methane (C) = CCOC(=O)NCS(C)(=O)=O + methanol (CO)	exchange of groups with methane	28.3	15.8
CS(=O)(=O)CNC(=O)OCCO = CS(=O)(=O)CNC(=O)OCC=O + hydrogen ([H][H])	loss of hydrogen from the alcohol	82.8	45.3
CS(=O)(=O)CNC(=O)OCCO = C=COC(=O)NCS(C)(=O)=O + water (O)	loss of water	42.6	-8.8